**Computed reaction energies (gas phase, 298.15 K, ±3 kJ/mol)**

reaction: type | reaction enthalpy (kJ/mol)
NCC1CCCCC1C(N)=O + chlorine (ClCl) = NCC1CCC(Cl)CC1C(N)=O + hydrogen chloride (Cl): chlorination of a saturated carbon | -136
NCC1CCCCC1C(N)=O + chlorine (ClCl) = NC(=O)C1CCCCC1C(N)Cl + hydrogen chloride (Cl): chlorination of a saturated carbon | -148
NCC1CCCCC1C(N)=O + methane (C) = CC1CCCCC1CN + formamide (NC=O): exchange of groups with methane | 48
NCC1CCCCC1C(N)=O + water (O) = ammonia (N) + NCC1CCCCC1C(=O)O: hydrolysis of the C(=O)-N bond | 8
C=CC(CCl)SC=CC=O + hydrogen bromide (Br) = C=CC(CCl)SC(Br)CC=O: addition of hydrogen bromide to the C=C bond | -47
C=CC(CCl)SC=CC=O + chlorine (ClCl) = C=CC(Cl)(CCl)SC=CC=O + hydrogen chloride (Cl): chlorination of a saturated carbon | -111
C=CC(CCl)SC=CC=O + hydrogen peroxide (OO) = C=CC(CCl)S(=O)C=CC=O + water (O): oxidation of the sulfur atom with hydrogen peroxide | -196
C=CC(CCl)SC=CC=O + hydrogen chloride (Cl) = C=CC(CCl)SCC(Cl)C=O: addition of hydrogen chloride to the C=C bond | -30
Brc1cccc2ccc(-c3ccccc3)cc12 + nitric acid (O[N+](=O)[O-]) = O=[N+]([O-])c1ccccc1-c1ccc2cccc(Br)c2c1 + water (O): nitration of the aromatic ring with nitric acid | -109
Brc1cccc2ccc(-c3ccccc3)cc12 + chlorine (ClCl) = Clc1ccccc1-c1ccc2cccc(Br)c2c1 + hydrogen chloride (Cl): chlorination of the aromatic ring | -116
Brc1cccc2ccc(-c3ccccc3)cc12 + nitric acid (O[N+](=O)[O-]) = O=[N+]([O-])c1ccc(Br)c2cc(-c3ccccc3)ccc12 + water (O): nitration of the aromatic ring with nitric acid | -108
Brc1cccc2ccc(-c3ccccc3)cc12 + chlorine (ClCl) = Clc1cccc(-c2ccc3cccc(Br)c3c2)c1 + hydrogen chloride (Cl): chlorination of the aromatic ring | -123
COC(=O)CC(C)C1NCCCN1 + water (O) = CC(CC(=O)O)C1NCCCN1 + methanol (CO): hydrolysis of the C(=O)-O bond | 18
COC(=O)CC(C)C1NCCCN1 + chlorine (ClCl) = COC(=O)CC(C)(Cl)C1NCCCN1 + hydrogen chloride (Cl): chlorination of a saturated carbon | -132
COC(=O)CC(C)C1NCCCN1 + methane (C) = CCC(C)C1NCCCN1 + methyl formate (COC=O): exchange of groups with methane | 50
COC(=O)CC(C)C1NCCCN1 + chlorine (ClCl) = COC(=O)CC(C)C1(Cl)NCCCN1 + hydrogen chloride (Cl): chlorination of a saturated carbon | -147
O=C(Nc1ccccn1)Nc1cnnn1CSc1cncnc1 + chlorine (ClCl) = O=C(Nc1cccc(Cl)n1)Nc1cnnn1CSc1cncnc1 + hydrogen chloride (Cl): chlorination of the aromatic ring | -129
O=C(Nc1ccccn1)Nc1cnnn1CSc1cncnc1 + hydrogen peroxide (OO) = O=C(Nc1ccccn1)Nc1cnnn1CS(=O)c1cncnc1 + water (O): oxidation of the sulfur atom with hydrogen peroxide | -203
O=C(Nc1ccccn1)Nc1cnnn1CSc1cncnc1 + chlorine (ClCl) = O=C(Nc1ccccn1)Nc1cnnn1CSc1cncnc1Cl + hydrogen chloride (Cl): chlorination of the aromatic ring | -120
O=C(Nc1ccccn1)Nc1cnnn1CSc1cncnc1 + water (O) = 2-aminopyridine (Nc1ccccn1) + O=C(O)Nc1cnnn1CSc1cncnc1: hydrolysis of the C(=O)-N bond | 22